Relaxed molecules, calculated positions (Å). Atoms in the order of the SMILES, hydrogens last

atom x y z
Br1 1.794 2.689 2.334
C2 0.053 2.000 2.158
C3 -0.184 0.774 1.686
C4 -1.530 0.249 1.550
C5 -1.841 -0.917 0.951
C6 -0.909 -1.832 0.287
C7 0.005 -1.511 -0.642
C8 0.241 -0.179 -1.219
C9 1.667 0.308 -1.364
C10 0.886 -0.083 -2.579
H11 -0.716 2.693 2.464
H12 0.643 0.143 1.390
H13 -2.330 0.834 1.989
H14 -2.875 -1.239 0.993
H15 -1.015 -2.881 0.542
H16 0.622 -2.310 -1.041
H17 -0.493 0.576 -0.981
H18 2.449 -0.359 -1.033
H19 1.851 1.356 -1.183
H20 1.144 -1.010 -3.069
H21 0.539 0.699 -3.237

SMILES: Br/C=C/C=C\C=C/C1CC1

atom x y z
C1 0.226 1.168 -3.832
O2 0.659 1.403 -2.486
C3 -0.246 1.097 -1.563
O4 -1.346 0.657 -1.804
C5 0.212 1.341 -0.160
C6 -0.713 0.927 0.948
C7 -0.490 -0.520 1.314
C8 -1.157 -1.544 0.648
C9 -0.894 -2.861 1.005
N10 -0.029 -3.218 1.958
C11 0.604 -2.227 2.591
C12 0.414 -0.881 2.309
N13 1.371 1.865 -0.021
O14 1.701 2.027 1.320
H15 -0.647 1.774 -4.058
H16 1.064 1.451 -4.457
H17 -0.021 0.119 -3.969
H18 -0.532 1.563 1.811
H19 -1.735 1.065 0.603
H20 -1.863 -1.319 -0.139
H21 -1.404 -3.671 0.500
H22 1.301 -2.528 3.363
H23 0.963 -0.125 2.853
H24 2.567 2.441 1.267

SMILES: COC(=O)/C(Cc1ccncc1)=N/O